## Computed conformers (gas phase, atoms numbered as in the SMILES, hydrogens last, ±0.1 kcal/mol)

### CN[C@H](C/C=N/O)O[C@@H]1C[C@@H]2[C@@H]1COC[C@@H]2OC

conformer: shape | energy above the lowest (kcal/mol)
1: C1-N2-C3-C4 69°; N2-C3-C4-C5 55°; C3-C4-C5-N6 119°; C5-N6-O7-H27 -179°; N2-C3-O8-C9 -65°; C10 on C11 equatorial; C9 on C12 equatorial; O17 on C16 axial | 0.00
2: C1-N2-C3-C4 60°; N2-C3-C4-C5 173°; C3-C4-C5-N6 -117°; C5-N6-O7-H27 -180°; N2-C3-O8-C9 -86°; C10 on C11 equatorial; C9 on C12 equatorial; O17 on C16 axial | 1.55
3: C1-N2-C3-C4 -77°; N2-C3-C4-C5 -64°; C3-C4-C5-N6 100°; C5-N6-O7-H27 -178°; N2-C3-O8-C9 -66° | 1.58
4: C1-N2-C3-C4 59°; N2-C3-C4-C5 55°; C3-C4-C5-N6 116°; C5-N6-O7-H27 -180°; N2-C3-O8-C9 -83°; C10 on C11 equatorial; C9 on C12 equatorial; O17 on C16 axial | 1.71
5: C1-N2-C3-C4 60°; N2-C3-C4-C5 53°; C3-C4-C5-N6 -127°; C5-N6-O7-H27 -180°; N2-C3-O8-C9 -149°; C10 on C11 equatorial; C9 on C12 equatorial; O17 on C16 axial | 2.02

### CN[C@H](C/C=N\O)O[C@H]1C[C@H]2[C@H]1COC[C@H]2OC

1: C1-N2-C3-C4 48°; N2-C3-C4-C5 56°; C3-C4-C5-N6 77°; C5-N6-O7-H27 178°; N2-C3-O8-C9 -71°; C10 on C11 equatorial; C9 on C12 equatorial; O17 on C16 axial | 0.00
2: C1-N2-C3-C4 64°; N2-C3-C4-C5 58°; C3-C4-C5-N6 171°; C5-N6-O7-H27 -180°; N2-C3-O8-C9 -150°; C10 on C11 equatorial; C9 on C12 equatorial; O17 on C16 axial | 0.91
3: C1-N2-C3-C4 -75°; N2-C3-C4-C5 174°; C3-C4-C5-N6 -82°; C5-N6-O7-H27 -178°; N2-C3-O8-C9 -65° | 2.28

### CN[C@H](CCP(C)C)Sc1cnc(C(N)=O)o1

1: C1-N2-C3-C4 -171°; N2-C3-C4-C5 71°; C3-C4-C5-P6 70°; C4-C5-P6-C7 79°; N2-C3-S9-C10 -154° | 0.00
2: C1-N2-C3-C4 -171°; N2-C3-C4-C5 -70°; C3-C4-C5-P6 65°; C4-C5-P6-C7 70°; N2-C3-S9-C10 -175° | 1.27
3: C1-N2-C3-C4 -159°; N2-C3-C4-C5 -177°; C3-C4-C5-P6 -57°; C4-C5-P6-C7 -177°; N2-C3-S9-C10 63° | 2.30
4: C1-N2-C3-C4 -174°; N2-C3-C4-C5 66°; C3-C4-C5-P6 -179°; C4-C5-P6-C7 176°; N2-C3-S9-C10 63° | 3.25
5: C1-N2-C3-C4 57°; N2-C3-C4-C5 57°; C3-C4-C5-P6 66°; C4-C5-P6-C7 79°; N2-C3-S9-C10 66° | 3.36